Conformers of CS(=O)(=O)Cc1cccc(-c2ccncc2)c1 (computed, isolated molecules, atoms numbered as in the SMILES, hydrogens last, ±0.4 kJ/mol)

conformer,shape,ΔE (kJ/mol)
1,C1-S2-C5-C6 -57°; S2-C5-C6-C7 110°; C9-C10-C11-C12 -142°,0.0
2,C1-S2-C5-C6 55°; S2-C5-C6-C7 69°; C9-C10-C11-C12 143°,1.9
3,C1-S2-C5-C6 58°; S2-C5-C6-C7 72°; C9-C10-C11-C12 -142°,2.4
4,C1-S2-C5-C6 -179°; S2-C5-C6-C7 -97°; C9-C10-C11-C12 143°,5.1
5,C1-S2-C5-C6 180°; S2-C5-C6-C7 94°; C9-C10-C11-C12 -36°,7.4